**Conformers (computed, gas phase, atoms numbered as in the SMILES, hydrogens last, machine-learned potential, ±0.4 kJ/mol)**

O=C1C[C@H](C(=O)O)C(=O)N1:

conformer,shape,energy above the lowest (kJ/mol)
1,C3-C4-C5-O6 21°; C4-C5-O7-H14 12°; hydrogen bond O7-H···O9 1.87 Å,0.0
2,C3-C4-C5-O6 -27°; C4-C5-O7-H14 176°,3.3
3,C3-C4-C5-O6 122°; C4-C5-O7-H14 -179°,7.1

O=C1C[C@H](C2CCC2)C(=O)N1:

conformer,shape,energy above the lowest (kJ/mol)
1,C3-C4-C5-C6 173°,0.0
2,C3-C4-C5-C6 54°,0.1
3,C3-C4-C5-C6 73°,2.5
4,C3-C4-C5-C6 -48°,5.2

O=C1C[C@H]([C@@H]2CO2)C(=O)N1:

conformer,shape,energy above the lowest (kJ/mol)
1,C3-C4-C5-C6 35°,0.0
2,C3-C4-C5-C6 150°,3.8
3,C3-C4-C5-C6 -108°,14.7

O=C1C[C@H](CO)C(=O)N1:

conformer,shape,energy above the lowest (kJ/mol)
1,C3-C4-C5-O6 177°; C4-C5-O6-H15 52°; hydrogen bond O6-H···O8 2.10 Å,0.0
2,C3-C4-C5-O6 -60°; C4-C5-O6-H15 -81°,1.3
3,C3-C4-C5-O6 -52°; C4-C5-O6-H15 -164°,4.1
4,C3-C4-C5-O6 64°; C4-C5-O6-H15 178°,7.6

O=C1C[C@H](c2ccc(C(F)(F)F)cc2)C(=O)N1:

conformer,shape,energy above the lowest (kJ/mol)
1,C3-C4-C5-C6 -53°; C7-C8-C9-F10 -157°,0.0
2,C3-C4-C5-C6 125°; C7-C8-C9-F10 -128°,0.1
3,C3-C4-C5-C6 -129°; C7-C8-C9-F10 -63°,2.7

O=C1NC(=O)[C@H](B(O)O)[C@H]1Br:

conformer,shape,energy above the lowest (kJ/mol)
1,C4-C6-B7-O8 -144°; C6-B7-O8-H14 -178°; C6-B7-O9-H15 -6°; hydrogen bond O9-H···O5 2.07 Å,0.0
2,C4-C6-B7-O8 21°; C6-B7-O8-H14 -1°; C6-B7-O9-H15 -4°; hydrogen bond O8-H···O5 2.03 Å,13.4
3,C4-C6-B7-O8 -80°; C6-B7-O8-H14 178°; C6-B7-O9-H15 -177°,28.3